# Tautomers, calculated (gas phase, 298.15 K, machine-learned potential, ±0.02 eV)

tautomer A	tautomer B	ΔH (A to B) (eV)	ΔG (A to B) (eV)	B at equilibrium (%)
C=CNC(C=C)C1CO1	C=CC(N=CC)C1CO1	-0.226	-0.280	>99
C=CNC(C=C)CC	C=CC(CC)N=CC	-0.269	-0.292	>99
C=CNC(C=C)CC(C)=O	C=CC(CC(=C)O)N=CC	0.166	0.183	<1
C=CNC(C=C)CC(C)=O	C=CNC(C=C)CC(=C)O	0.478	0.527	<1
C=CNC(C=C)CC(C)=O	C=CC(CC(C)=O)N=CC	-0.264	-0.294	>99
C=CNC(C=C)CC(C)=O	C=CNC(C=C)C=C(C)O	0.355	0.374	<1
C=CNC(C=C)CF	C=CC(CF)N=CC	-0.230	-0.273	>99
C=CNC(C=C)CN	C=CC(CN)N=CC	-0.205	-0.247	>99
C=CNC(C=C)Cc1ccccc1	C=CC(Cc1ccccc1)N=CC	-0.271	-0.294	>99
C=CNC(C=C)OC	C=CC(N=CC)OC	-0.159	-0.181	>99
C=CNC(C=C)OC(F)(F)F	C=CC(N=CC)OC(F)(F)F	-0.178	-0.184	>99